# Isomers (computed, isolated molecules, 298.15 K)

## C19H27N3 (±1.3 kJ/mol)

isomer,enthalpy above the lowest of these (kJ/mol)
CC[C@H]1C[C@]2(Cc3ccc4[nH]cnc4c3CN)CCCC[C@H]12,0.0
CC[C@H]1C[C@@]2(Cc3ccc4[nH]cnc4c3CN)CCCC[C@@H]12,21.3
CC[C@H]1C[C@@]2(Cc3ccc4[nH]cnc4c3CN)CCCC[C@H]12,45.0
CC[C@H]1C[C@]2(Cc3ccc4[nH]cnc4c3CN)CCCC[C@@H]12,67.5

## C6H7ClO3 (±0.8 kJ/mol)

isomer,enthalpy above the lowest of these (kJ/mol)
O=C(O)C/C=C/C(=O)CCl,0.0
O=C(O)C/C=C\C(=O)CCl,0.3

## C9H9NO (±2 kJ/mol)

isomer,enthalpy above the lowest of these (kJ/mol)
N#CCc1cccc(CO)c1,0.0
COc1ccc(CC#N)cc1,25.2
COCc1ccc(C#N)cc1,37.0
C#Cc1cc(N)cc(OC)c1,150.4

## C3H5NO3 (±0.7 kJ/mol)

isomer,enthalpy above the lowest of these (kJ/mol)
C/C(O)=C/[N+](=O)[O-],0.0
C/C(O)=C\[N+](=O)[O-],39.7

## C5H6BrNO2 (±0.8 kJ/mol)

isomer,enthalpy above the lowest of these (kJ/mol)
O=C1N[C@H](Br)[C@H]1[C@@H]1CO1,0.0
O=C1N[C@H](Br)[C@H]1[C@H]1CO1,2.7
O=C1N[C@H](Br)[C@@H]1[C@H]1CO1,6.4
O=C1N[C@H](Br)[C@@H]1[C@@H]1CO1,7.7

## C8H10FN (±0.8 kJ/mol)

isomer,enthalpy above the lowest of these (kJ/mol)
N#C[C@H]1CCC=C[C@@H]1CF,0.0
N#C[C@H]1CCC=C[C@H]1CF,0.2